Tautomeric equilibria, calculated (isolated molecules, 298.15 K, ±0.3 kcal/mol)

tautomer A,tautomer B,ΔH (A to B) (kcal/mol),ΔG (A to B) (kcal/mol)
NC(=O)NC1CO1,N=C(O)NC1CO1,15.0,15.1
NC(=O)NC1CO1,NC(O)=NC1CO1,11.1,11.6
NC(=O)NCC(=O)O,NC(O)=NCC(=O)O,14.2,14.4
NC(=O)NCC(=O)O,NC(=O)NC=C(O)O,20.5,21.3
NC(=O)NCC(=O)O,NC(O)=NC=C(O)O,34.1,34.2
NC(=O)NCC(=O)O,N=C(O)NC=C(O)O,35.3,36.3
NC(=O)NCCO,N=C(O)NCCO,16.1,15.8
NC(=O)NCCO,NC(O)=NCCO,14.5,14.9
NC(=O)NCO,NC(O)=NCO,15.5,15.6
NC(=O)NCO,N=C(O)NCO,16.0,16.1
NC(=O)NCl,NC(O)=NCl,6.1,6.6
NC(=O)NCl,N=C(O)NCl,15.4,16.0
NC(=O)NO,NC(O)=NO,8.9,8.3
NC(=O)NO,NC(O)N=O,35.3,34.9
NC(=O)NO,N=C(O)NO,15.3,15.4